Interaction energies (computed, gas phase, molecules kept rigid in the shapes that they have in contact, zero with the same shapes far apart, machine-learned potential, ±0.4 kJ/mol)

C#CCCS and fluoroform, FC(F)F, S···C

distance (Å): energy (kJ/mol)
- 3.27: -13.9
- 3.47: -19.0
- 3.67: -20.1
- 3.87: -19.3
- 4.07: -17.7
- 4.37: -14.7
- 4.67: -11.9
- 5.17: -8.0
- 5.67: -5.3
- 6.67: -2.2
- 7.67: -1.1
- 9.67: -0.3

Cc1ccon1 and benzene, c1ccccc1, C···C

- 2.89: -7.3
- 3.09: -14.8
- 3.29: -16.5
- 3.49: -15.6
- 3.69: -13.6
- 3.99: -10.4
- 4.29: -7.7
- 4.79: -4.5
- 5.29: -2.7
- 6.29: -1.1
- 7.29: -0.5
- 9.29: -0.2

NC[C@@H]1CO1 and chloromethane, CCl, C···Cl

- 3.36: -8.2
- 3.56: -15.8
- 3.76: -17.5
- 3.96: -16.5
- 4.16: -14.5
- 4.46: -11.3
- 4.76: -8.5
- 5.26: -5.2
- 5.76: -3.2
- 6.76: -1.4
- 7.76: -0.7
- 9.76: -0.2

C[P@@H]N(C)C and dimethyl sulfide, CSC, P···S

- 3.15: -10.7
- 3.35: -15.7
- 3.55: -16.9
- 3.75: -16.1
- 3.95: -14.3
- 4.25: -11.3
- 4.55: -8.6
- 5.05: -5.3
- 5.55: -3.2
- 6.55: -1.3
- 7.55: -0.6
- 9.55: -0.2

CC(C)C(Cl)Cl and methylamine, CN, Cl···N

- 3.22: -13.4
- 3.42: -20.4
- 3.62: -22.1
- 3.82: -21.0
- 4.02: -18.8
- 4.32: -14.8
- 4.62: -11.3
- 5.12: -7.0
- 5.62: -4.4
- 6.62: -2.0
- 7.62: -1.0
- 9.62: -0.4

CS/C=N/C[SiH3] and phenol, Oc1ccccc1, N···H

- 1.44: -19.6
- 1.64: -42.4
- 1.84: -47.3
- 2.04: -44.6
- 2.24: -39.1
- 2.54: -30.2
- 2.84: -22.5
- 3.34: -13.4
- 3.84: -8.0
- 4.84: -3.0
- 5.84: -1.2
- 7.84: -0.3